**Calculated isomers (gas phase, 298.15 K)**

**C11H10ClNO2 (±0.03 eV)**

isomer                                   relative enthalpy (eV)
N#Cc1ccc(CC(=O)[C@@H](O)CCl)cc1          0.000
CC(=O)[C@@](O)(C#N)Cc1ccc(Cl)cc1         0.046
N#C[C@@](O)(Cc1ccc(Cl)cc1)[C@@H]1CO1     1.254
O=[N+]([O-])[C@@H]1CCC=C1c1ccc(Cl)cc1    2.485
O=[N+]([O-])c1ccc(C2=CCC[C@@H]2Cl)cc1    2.486
C=C(/C=C/CCl)c1ccc([N+](=O)[O-])cc1      3.240
O=[N+]([O-])c1ccc(C2=C[C@@H](CCl)C2)cc1  3.505
O=[N+]([O-])/C=C(/c1ccc(Cl)cc1)C1CC1     3.754

**C8H10OS (±0.02 eV)**

isomer               relative enthalpy (eV)
Cc1cc(S)cc(CO)c1     0.000
CSc1cccc(CO)c1       0.154
OC[C@@H]1CCc2sccc21  0.272
C#CCC(=S)OCC(=C)C    2.698
C#CCC(=S)OCCC=C      2.814

**C8H9NO4 (±0.02 eV)**

isomer                           relative enthalpy (eV)
COC(=O)C[C@@H](N=O)c1ccco1       0.000
C[C@@H](Oc1ccccc1)O[N+](=O)[O-]  1.271

**C5H5N3O3 (±0.02 eV)**

isomer                           relative enthalpy (eV)
NC(=O)c1nc(C(=O)O)c[nH]1         0.000
NC(=O)c1c[nH]c(C(=O)O)n1         0.052
NC(=O)c1coc(C(N)=O)n1            0.692
Nc1nncc(O)c1C(=O)O               1.418
O=C(O)c1ccnn1/C=N\O              3.322
N#CN1C[C@@H]([N+](=O)[O-])CC1=O  4.518
O=[N+]([O-])c1nccc(CO)n1         4.700
Nc1cccnc1O[N+](=O)[O-]           5.323

**C14H22F2N2O (±0.013 eV)**

isomer                                                  relative enthalpy (eV)
CCO[C@@H]1CC[C@@H]2[C@@H]1CCC[C@@](N)(C(F)F)[C@@H]2C#N  0.000
CCO[C@@H]1CC[C@@H]2[C@H]1CCC[C@](N)(C(F)F)[C@@H]2C#N    0.006
CCO[C@@H]1CC[C@H]2[C@@H]1CCC[C@@](N)(C(F)F)[C@H]2C#N    0.060
CCO[C@@H]1CC[C@H]2[C@@H]1CCC[C@](N)(C(F)F)[C@H]2C#N     0.182

**C12H16O2 (±0.01 eV)**

isomer                        relative enthalpy (eV)
OCC[C@@H]1CC[C@H]1Oc1ccccc1   0.000
OCC[C@@H]1CC[C@@H]1Oc1ccccc1  0.087

**C13H19F7N2O2 (±0.015 eV)**

isomer                                                    relative enthalpy (eV)
CN[C@@H]1CCC[C@@](NC(C)=O)(C(F)(F)F)CC[C@]1(F)OC(F)(F)F   0.000
CN[C@@H]1CCC[C@](NC(C)=O)(C(F)(F)F)CC[C@]1(F)OC(F)(F)F    0.053
CN[C@@H]1CCC[C@](NC(C)=O)(C(F)(F)F)CC[C@@]1(F)OC(F)(F)F   0.054
CN[C@@H]1CCC[C@@](NC(C)=O)(C(F)(F)F)CC[C@@]1(F)OC(F)(F)F  0.114

**C13H15ClO3 (±0.03 eV)**

isomer                                     relative enthalpy (eV)
CC(C)CC(=O)OC(=O)Cc1ccc(Cl)cc1             0.000
CC(=O)C[C@@H](Cc1ccc(Cl)cc1)OC(C)=O        0.141
O=C(Oc1ccccc1)[C@@]1(Cl)CC[C@@H](CO)C1     0.642
CO[C@@H]1[C@@H](Cl)CC[C@H]1OC(=O)c1ccccc1  0.701
C=C[C@@H](OC(=O)CCCO)c1ccc(Cl)cc1          1.118
O=C(OCc1ccc(Cl)cc1)OCC1CCC1                1.222
C=C[C@@H](OC(=O)CCOC)c1ccc(Cl)cc1          1.594
C=C[C@@H](COC)OC(=O)Cc1ccc(Cl)cc1          1.632